Cd9 clusters (machine-learned potential, ±0.5 kcal/mol), computed

| isomer | shape | neighbours per atom | mean bond (Å) | relative energy (kcal/mol) |
| --- | --- | --- | --- | --- |
| A | round | 4.7 | 3.09 | 0 |
| B | compact | 4.4 | 3.16 | 6 |
| C | compact | 4.0 | 3.11 | 7 |

Isomer A (Å):
atom,x,y,z
Cd,-2.206,3.587,-1.187
Cd,0.867,3.681,-1.725
Cd,0.634,0.957,-3.556
Cd,2.071,1.038,-0.902
Cd,-0.466,-0.596,-1.068
Cd,-2.442,0.865,-3.011
Cd,-2.889,0.880,-0.022
Cd,-0.232,2.103,0.745
Cd,-1.103,3.390,-3.996

Isomer B (Å):
Cd 2.887 -0.737 -1.594
Cd 2.070 1.339 3.066
Cd 0.036 0.842 -1.751
Cd -0.473 -0.389 3.287
Cd 2.528 2.187 -0.296
Cd -0.453 1.759 1.220
Cd 1.375 -0.997 1.001
Cd 0.073 3.813 -0.870
Cd 4.358 0.195 1.040

Isomer C (Å):
atom,x,y,z
Cd,-3.150,-3.680,-3.111
Cd,-1.444,-3.740,-0.609
Cd,0.745,-4.116,-2.872
Cd,1.568,-0.215,-3.192
Cd,1.294,-4.731,0.073
Cd,-1.147,-1.467,-3.424
Cd,-0.628,0.617,-1.075
Cd,-3.259,-1.304,-1.030
Cd,1.155,-1.845,-0.682

Li6 clusters (machine-learned potential, ±0.5 kcal/mol)

isomer: A, B, C
shape: compact, flattened, flat
relative energy (kcal/mol): 0, 5, 8

Isomer A (Å):
atom,x,y,z
Li,2.280,-1.278,1.481
Li,2.426,-1.077,-1.320
Li,0.880,-3.395,-0.942
Li,1.605,1.503,-0.565
Li,0.065,-0.815,-0.185
Li,0.205,-0.628,-2.986

Isomer B (Å):
atom,x,y,z
Li,0.778,-1.866,0.597
Li,-1.085,-1.536,2.888
Li,-0.136,0.926,-0.679
Li,-1.863,2.024,1.484
Li,0.460,0.608,2.100
Li,-1.462,1.042,4.351

Isomer C (Å):
Li (1.18, 2.90, 1.06); Li (-2.35, -0.10, -2.63); Li (-0.61, 1.42, -0.78); Li (1.21, -3.02, 1.10); Li (1.20, -0.06, 1.10); Li (-0.60, -1.59, -0.76)

S7 clusters (machine-learned potential, ±0.05 eV)

| isomer | shape | neighbours per atom | mean bond (Å) | relative energy (eV) |
| --- | --- | --- | --- | --- |
| A | flattened | 2.0 | 2.06 | 0.0 |
| B | compact | 2.0 | 2.07 | 0.2 |
| C | compact | 2.0 | 2.08 | 0.7 |
| D | flattened | 2.0 | 2.06 | 0.8 |
| E | compact | 2.0 | 2.07 | 1.1 |
| F | compact | 1.7 | 2.02 | 1.4 |

Isomer A (Å):
7
S7
S       1.548      0.533      1.551
S       0.923     -1.400      1.362
S       0.466      1.609      0.197
S      -0.911     -1.359      2.357
S      -2.595      0.514      0.131
S      -1.401      1.757      1.118
S      -2.309     -1.477      0.952

Isomer B (Å):
S -1.505 -1.040 -2.779
S -0.629 -1.014 0.435
S -0.395 2.068 -0.734
S -2.325 1.552 -1.030
S -2.517 0.833 -2.915
S -2.034 -1.873 -1.090
S 0.563 0.155 -0.576

Isomer C (Å):
S 1.464 -0.740 -0.777
S -0.853 1.003 0.636
S -0.171 -1.232 -1.603
S 0.326 1.903 -2.229
S -0.617 0.401 -3.140
S -0.982 2.534 -0.753
S -1.827 -0.527 -0.195

Se clusters, the lowest found of each size (errors not measured)

cluster,shape,neighbours per atom,energy per atom above Se11 (kcal/mol)
Se3,flat,2.0,9.2
Se4,flat,1.5,6.7
Se5,flattened,2.0,2.3
Se6,flattened,2.0,0.6
Se7,flattened,2.0,0.5
Se8,flattened,2.0,-0.1
Se9,compact,2.0,0.1
Se10,compact,2.0,0.1
Se11,compact,2.0,0.0